# Conformers (computed, isolated molecules, atoms numbered as in the SMILES, hydrogens last, from a machine-learned potential, ±0.1 kcal/mol)

## COC(=O)c1cc(N(C)C)nc(C(C)=O)n1

| conformer | shape | relative energy (kcal/mol) |
| --- | --- | --- |
| 1 | C1-O2-C3-O4 0°; O2-C3-C5-C6 179°; C6-C7-N8-C9 -8°; N11-C12-C13-C14 -179° | 0.00 |
| 2 | C1-O2-C3-O4 0°; O2-C3-C5-C6 -2°; C6-C7-N8-C9 170°; N11-C12-C13-C14 177° | 1.33 |
| 3 | C1-O2-C3-O4 0°; O2-C3-C5-C6 -179°; C6-C7-N8-C9 -10°; N11-C12-C13-C14 6° | 1.64 |

## COC(=O)c1cc(NC(C)=O)nc(N)n1

| conformer | shape | relative energy (kcal/mol) |
| --- | --- | --- |
| 1 | C1-O2-C3-O4 -1°; O2-C3-C5-C6 180°; C6-C7-N8-C9 0°; C7-N8-C9-C10 -178°; N12-C13-N14-H24 -164° | 0.00 |
| 2 | C1-O2-C3-O4 0°; O2-C3-C5-C6 4°; C6-C7-N8-C9 0°; C7-N8-C9-C10 178°; N12-C13-N14-H24 18° | 0.39 |
| 3 | C1-O2-C3-O4 0°; O2-C3-C5-C6 -180°; C6-C7-N8-C9 179°; C7-N8-C9-C10 -1°; N12-C13-N14-H24 -17° | 1.92 |
| 4 | C1-O2-C3-O4 0°; O2-C3-C5-C6 -180°; C6-C7-N8-C9 2°; C7-N8-C9-C10 -1°; N12-C13-N14-H24 16° | 2.44 |
| 5 | C1-O2-C3-O4 0°; O2-C3-C5-C6 1°; C6-C7-N8-C9 -179°; C7-N8-C9-C10 1°; N12-C13-N14-H24 16° | 2.94 |

## COC(=O)c1nc(C(N)=O)cc(N(C)C)n1

| conformer | shape | relative energy (kcal/mol) |
| --- | --- | --- |
| 1 | C1-O2-C3-O4 0°; O2-C3-C5-N6 177°; N6-C7-C8-N9 1°; C7-C8-N9-H20 0°; C11-C12-N13-C14 171° | 0.00 |
| 2 | C1-O2-C3-O4 0°; O2-C3-C5-N6 180°; N6-C7-C8-N9 0°; C7-C8-N9-H20 180°; C11-C12-N13-C14 171° | 0.04 |
| 3 | C1-O2-C3-O4 0°; O2-C3-C5-N6 -2°; N6-C7-C8-N9 0°; C7-C8-N9-H20 -179°; C11-C12-N13-C14 -6° | 0.04 |

## COC(=O)c1nc(Cl)cc(CN)n1

| conformer | shape | relative energy (kcal/mol) |
| --- | --- | --- |
| 1 | C1-O2-C3-O4 0°; O2-C3-C5-N6 8°; C9-C10-C11-N12 13°; C10-C11-N12-H20 79° | 0.00 |
| 2 | C1-O2-C3-O4 0°; O2-C3-C5-N6 -2°; C9-C10-C11-N12 -141°; C10-C11-N12-H20 65° | 0.19 |
| 3 | C1-O2-C3-O4 0°; O2-C3-C5-N6 -175°; C9-C10-C11-N12 12°; C10-C11-N12-H20 -163° | 0.24 |
| 4 | C1-O2-C3-O4 0°; O2-C3-C5-N6 179°; C9-C10-C11-N12 -130°; C10-C11-N12-H20 63° | 0.49 |
| 5 | C1-O2-C3-O4 0°; O2-C3-C5-N6 0°; C9-C10-C11-N12 -180°; C10-C11-N12-H20 57° | 0.58 |